Conformers, calculated (gas phase, atoms numbered as in the SMILES, hydrogens last, from a machine-learned potential, ±0.004 eV)

CC#C/C(CCC#N)=N\O

conformer	shape	relative energy (eV)
1	C3-C4-C5-C6 64°; C4-C5-C6-C7 -176°; C4-N9-O10-H18 180°	0.000
2	C3-C4-C5-C6 63°; C4-C5-C6-C7 -73°; C4-N9-O10-H18 180°	0.019
3	C3-C4-C5-C6 -58°; C4-C5-C6-C7 -64°; C4-N9-O10-H18 178°	0.020

CC#C/C(CS)=N\O

conformer	shape	relative energy (eV)
1	C3-C4-C5-S6 -69°; C4-C5-S6-H14 -65°; C4-N7-O8-H15 -180°	0.000
2	C3-C4-C5-S6 66°; C4-C5-S6-H14 -63°; C4-N7-O8-H15 -179°	0.003
3	C3-C4-C5-S6 -68°; C4-C5-S6-H14 166°; C4-N7-O8-H15 -180°	0.074

CC#C/C(CSC)=N/O

conformer	shape	relative energy (eV)
1	C3-C4-C5-S6 -73°; C4-C5-S6-C7 -63°; C4-N8-O9-H18 179°	0.000
2	C3-C4-C5-S6 -95°; C4-C5-S6-C7 71°; C4-N8-O9-H18 180°	0.046
3	C3-C4-C5-S6 -84°; C4-C5-S6-C7 175°; C4-N8-O9-H18 -180°	0.103
4	C3-C4-C5-S6 -84°; C4-C5-S6-C7 -178°; C4-N8-O9-H18 180°	0.103
5	C3-C4-C5-S6 -6°; C4-C5-S6-C7 -179°; C4-N8-O9-H18 -180°	0.113

CC#C/C(CSC)=N\O

conformer	shape	relative energy (eV)
1	C3-C4-C5-S6 -70°; C4-C5-S6-C7 -67°; C4-N8-O9-H18 -179°	0.000
2	C3-C4-C5-S6 -69°; C4-C5-S6-C7 86°; C4-N8-O9-H18 180°	0.061
3	C3-C4-C5-S6 -68°; C4-C5-S6-C7 174°; C4-N8-O9-H18 180°	0.099

CC#C/C(C[N+](=O)[O-])=N\O

conformer	shape	relative energy (eV)
1	C3-C4-C5-N6 64°; C4-C5-N6-O7 -152°; C4-N9-O10-H16 -179°	0.000
2	C3-C4-C5-N6 -78°; C4-C5-N6-O7 -131°; C4-N9-O10-H16 -180°	0.054

CC#C/C(Cc1ccc(N)cc1)=N/O

conformer	shape	relative energy (eV)
1	C3-C4-C5-C6 -82°; C4-C5-C6-C7 94°; C8-C9-N10-H22 -28°; C4-N13-O14-H26 179°	0.000
2	C3-C4-C5-C6 -77°; C4-C5-C6-C7 -72°; C8-C9-N10-H22 28°; C4-N13-O14-H26 178°	0.000
3	C3-C4-C5-C6 -77°; C4-C5-C6-C7 -78°; C8-C9-N10-H22 -156°; C4-N13-O14-H26 179°	0.000
4	C3-C4-C5-C6 -78°; C4-C5-C6-C7 102°; C8-C9-N10-H22 27°; C4-N13-O14-H26 178°	0.000
5	C3-C4-C5-C6 -83°; C4-C5-C6-C7 -87°; C8-C9-N10-H22 -156°; C4-N13-O14-H26 179°	0.003